# Conformers (computed, isolated molecules, atoms numbered as in the SMILES, hydrogens last, from a machine-learned potential, ±0.1 kcal/mol)

## COc1ccc(C[C@@H](O)[C@H](O)C(=O)O)cc1

{"conformer": "1", "shape": "C1-O2-C3-C4 0°; C5-C6-C7-C8 82°; C6-C7-C8-O9 59°; C7-C8-O9-H25 -47°; C7-C8-C10-O11 67°; hydrogen bond O11-H···O13 2.02 Å; hydrogen bond O14-H···O9 1.82 Å", "delta_e_kcal_per_mol": 0.00}
{"conformer": "2", "shape": "C1-O2-C3-C4 0°; C5-C6-C7-C8 100°; C6-C7-C8-O9 176°; C7-C8-O9-H25 67°; C7-C8-C10-O11 -61°; hydrogen bond O11-H···O13 2.04 Å", "delta_e_kcal_per_mol": 0.27}
{"conformer": "3", "shape": "C1-O2-C3-C4 -178°; C5-C6-C7-C8 -92°; C6-C7-C8-O9 62°; C7-C8-O9-H25 -57°; C7-C8-C10-O11 -167°; hydrogen bond O11-H···O9 2.01 Å; hydrogen bond O14-H···O11 1.87 Å", "delta_e_kcal_per_mol": 1.77}
{"conformer": "4", "shape": "C1-O2-C3-C4 -1°; C5-C6-C7-C8 78°; C6-C7-C8-O9 57°; C7-C8-O9-H25 -50°; C7-C8-C10-O11 -73°; hydrogen bond O11-H···O9 2.02 Å; hydrogen bond O14-H···O11 1.95 Å", "delta_e_kcal_per_mol": 1.88}
{"conformer": "5", "shape": "C1-O2-C3-C4 179°; C5-C6-C7-C8 106°; C6-C7-C8-O9 180°; C7-C8-O9-H25 71°; C7-C8-C10-O11 73°; hydrogen bond O9-H···O13 2.08 Å; hydrogen bond O14-H···O11 1.95 Å", "delta_e_kcal_per_mol": 1.94}

## COc1ccc(C[C@@H](O)[C@@H](O)C2CCC2)cc1

{"conformer": "1", "shape": "C1-O2-C3-C4 0°; C5-C6-C7-C8 -99°; C6-C7-C8-O9 56°; C7-C8-O9-H26 -47°; C7-C8-C10-O11 -65°; hydrogen bond O11-H···O9 2.18 Å", "delta_e_kcal_per_mol": 0.00}
{"conformer": "2", "shape": "C1-O2-C3-C4 -180°; C5-C6-C7-C8 72°; C6-C7-C8-O9 -65°; C7-C8-O9-H26 94°; C7-C8-C10-O11 -76°; hydrogen bond O9-H···O11 2.15 Å", "delta_e_kcal_per_mol": 0.29}
{"conformer": "3", "shape": "C1-O2-C3-C4 179°; C5-C6-C7-C8 89°; C6-C7-C8-O9 -60°; C7-C8-O9-H26 50°; C7-C8-C10-O11 52°", "delta_e_kcal_per_mol": 0.95}
{"conformer": "4", "shape": "C1-O2-C3-C4 179°; C5-C6-C7-C8 119°; C6-C7-C8-O9 157°; C7-C8-O9-H26 80°; C7-C8-C10-O11 -63°; hydrogen bond O9-H···O11 2.20 Å", "delta_e_kcal_per_mol": 1.10}
{"conformer": "5", "shape": "C1-O2-C3-C4 179°; C5-C6-C7-C8 111°; C6-C7-C8-O9 175°; C7-C8-O9-H26 58°; C7-C8-C10-O11 180°; hydrogen bond O11-H···O9 2.18 Å", "delta_e_kcal_per_mol": 1.45}

## COc1ccc(C[C@@H](O)[C@@H](O)CC(C)=O)cc1

{"conformer": "1", "shape": "C1-O2-C3-C4 -180°; C5-C6-C7-C8 101°; C6-C7-C8-O9 -180°; C7-C8-O9-H26 -162°; C7-C8-C10-O11 83°; hydrogen bond O9-H···O15 1.98 Å", "delta_e_kcal_per_mol": 0.00}
{"conformer": "2", "shape": "C1-O2-C3-C4 -179°; C5-C6-C7-C8 112°; C6-C7-C8-O9 179°; C7-C8-O9-H26 -176°; C7-C8-C10-O11 175°; hydrogen bond O11-H···O15 1.90 Å", "delta_e_kcal_per_mol": 0.57}
{"conformer": "3", "shape": "C1-O2-C3-C4 180°; C5-C6-C7-C8 114°; C6-C7-C8-O9 -179°; C7-C8-O9-H26 -176°; C7-C8-C10-O11 176°; hydrogen bond O11-H···O15 1.90 Å", "delta_e_kcal_per_mol": 0.57}
{"conformer": "4", "shape": "C1-O2-C3-C4 0°; C5-C6-C7-C8 78°; C6-C7-C8-O9 57°; C7-C8-O9-H26 -51°; C7-C8-C10-O11 -68°; hydrogen bond O11-H···O9 2.12 Å", "delta_e_kcal_per_mol": 1.40}
{"conformer": "5", "shape": "C1-O2-C3-C4 -180°; C5-C6-C7-C8 88°; C6-C7-C8-O9 -63°; C7-C8-O9-H26 -51°; C7-C8-C10-O11 58°; hydrogen bond O11-H···O15 2.00 Å", "delta_e_kcal_per_mol": 1.45}